Reaction enthalpies from bond strengths (calculated, isolated molecules, 298.15 K, bond dissociation enthalpies in kcal/mol, machine-learned potential, ±0.8 kcal/mol)

C[Si](C)(C)N(C(=O)Nc1ccnnc1)C(=O)C(F)(F)c1nnns1 + chlorine, ClCl -> C[Si](C)(C)N(C(=O)Nc1cnncc1Cl)C(=O)C(F)(F)c1nnns1 + hydrogen chloride, Cl
Broken: C-H in C[Si](C)(C)N(C(=O)Nc1ccnnc1)C(=O)C(F)(F)c1nnns1 112.4, Cl-Cl in chlorine, ClCl 57.8
Formed: C-Cl in C[Si](C)(C)N(C(=O)Nc1cnncc1Cl)C(=O)C(F)(F)c1nnns1 93.5, H-Cl in hydrogen chloride, Cl 103.0
ΔH = 170.2 - 196.5 = -26.3 kcal/mol